Calculated proton affinities of NC(=O)c1ccc2c(Br)c[nH]c2c1 (isolated molecules, 298.15 K, from a machine-learned potential, ±2 kJ/mol):

ion formed	atom	proton affinity (kJ/mol)
NC(=[OH+])c1ccc2c(Br)c[nH]c2c1	O	907